Reaction thermochemistry (calculated, gas phase, 298.15 K, ±0.03 eV)

reaction	reaction enthalpy (eV)	Gibbs energy of reaction (eV)	log10 K
COC(=O)c1cc(CO)ccn1 + O[N+](=O)[O-] (nitric acid) ⇌ COC(=O)c1nccc(CO)c1[N+](=O)[O-] + O (water)	-0.981	-0.886	15.0
COC(=O)c1cc(CO)ccn1 + ClCl (chlorine) ⇌ COC(=O)c1cc(CO)cc(Cl)n1 + Cl (hydrogen chloride)	-1.325	-1.309	22.1
COC(=O)c1cc(Cc2ccccc2)ccn1 + ClCl (chlorine) ⇌ COC(=O)c1cc(C(Cl)c2ccccc2)ccn1 + Cl (hydrogen chloride)	-1.182	-1.149	19.4
COC(=O)c1cc(Cc2ccccc2)ccn1 + O[N+](=O)[O-] (nitric acid) ⇌ COC(=O)c1cc(Cc2cccc([N+](=O)[O-])c2)ccn1 + O (water)	-1.309	-1.229	20.8
COC(=O)c1cc(F)ccn1 + O (water) ⇌ CO (methanol) + O=C(O)c1cc(F)ccn1	0.080	0.041	-0.7
COC(=O)c1cc(F)ccn1 + ClCl (chlorine) ⇌ COC(=O)c1nccc(F)c1Cl + Cl (hydrogen chloride)	-0.917	-0.907	15.3
COC(=O)c1cc(N(C)C)ccn1 + ClCl (chlorine) ⇌ COC(=O)c1nccc(N(C)C)c1Cl + Cl (hydrogen chloride)	-0.883	-0.837	14.1
COC(=O)c1cc(N(C)C)ccn1 + O[N+](=O)[O-] (nitric acid) ⇌ COC(=O)c1cc(N(C)C)c([N+](=O)[O-])cn1 + O (water)	-1.016	-0.930	15.7
COC(=O)c1cc(N)ccn1 + ClCl (chlorine) ⇌ Nc1ccnc(C(=O)OCCl)c1 + Cl (hydrogen chloride)	-1.224	-1.190	20.1
COC(=O)c1cc(N)ccn1 + ClCl (chlorine) ⇌ COC(=O)c1cc(N)c(Cl)cn1 + Cl (hydrogen chloride)	-1.291	-1.269	21.4
COC(=O)c1cc(OC(C)=O)ccn1 + O (water) ⇌ CC(=O)O (acetic acid) + COC(=O)c1cc(O)ccn1	-0.172	-0.227	3.8
COC(=O)c1cc(OC(C)=O)ccn1 + ClCl (chlorine) ⇌ CC(=O)Oc1ccnc(C(=O)OCCl)c1 + Cl (hydrogen chloride)	-1.212	-1.173	19.8